**Geometry and vibrations, computed (gas phase, Å, at the energy minimum)**

CC(C)(C)/C=C\[C@@H]1C[C@@H]1CC(=O)O, C11H18O2:

31
CC(C)(C)/C=C\[C@@H]1C[C@@H]1CC(=O)O C11H18O2
C -2.2381 2.4470 -0.1318
C -1.4684 1.1755 0.2411
C -0.5260 1.4864 1.3994
C -2.4706 0.1085 0.6992
C -0.8017 0.6594 -1.0107
C 0.4668 0.3482 -1.3091
C 1.6892 0.4229 -0.4722
C 3.0047 -0.0033 -1.0725
C 2.3632 -0.8567 -0.0209
C 1.7632 -2.1802 -0.3939
C 0.6229 -2.5652 0.5094
O 0.3174 -2.0191 1.5371
O -0.0373 -3.6446 0.0399
H -2.7910 2.8197 0.7317
H -1.5565 3.2289 -0.4675
H -2.9520 2.2512 -0.9331
H 0.0498 0.6095 1.6916
H -1.1155 1.8063 2.2603
H 0.1561 2.2990 1.1488
H -1.9487 -0.7908 1.0253
H -3.0613 0.4856 1.5358
H -3.1558 -0.1568 -0.1076
H -1.5139 0.5051 -1.8183
H 0.6297 -0.0270 -2.3152
H 1.7428 1.2280 0.2406
H 2.9781 -0.3693 -2.0904
H 3.8919 0.5535 -0.8132
H 2.7968 -0.8217 0.9684
H 2.5044 -2.9809 -0.3358
H 1.3922 -2.1827 -1.4182
H -0.7325 -3.8363 0.6818

Vibrational wavenumbers, cm⁻¹: 32, 45, 58, 71, 110, 154, 200, 244, 261, 278, 293, 303, 352, 356, 370, 391, 399, 436, 483, 515, 597, 643, 658, 671, 731, 769, 831, 837, 862, 895, 911, 948, 952, 963, 967, 1002, 1010, 1030, 1052, 1060, 1068, 1132, 1134, 1155, 1178, 1229, 1243, 1248, 1259, 1279, 1302, 1345, 1355, 1392, 1396, 1402, 1425, 1448, 1459, 1465, 1487, 1492, 1498, 1503, 1512, 1516, 1530, 1700, 1815, 3022, 3024, 3030, 3050, 3096, 3098, 3102, 3104, 3107, 3108, 3116, 3127, 3132, 3133, 3176, 3220, 3232, 3771
Zero-point energy: 170.6 kcal/mol
Entropy at 298.15 K (vibrations below 60 cm^-1 counted as 60): 494.9 J/(mol K)
Rotational constants (GHz): 1.037, 0.579, 0.446

CS(=O)(=O)/C=C/CC(F)(F)F, C5H7F3O2S:

18
CS(=O)(=O)/C=C/CC(F)(F)F C5H7F3O2S
C -0.6191 2.3432 1.6309
S -1.6566 1.0579 1.0097
O -2.8371 1.6644 0.4707
O -1.7511 0.0393 2.0127
C -0.7341 0.4181 -0.3430
C -0.2264 -0.8088 -0.2820
C 0.5065 -1.4513 -1.4158
C 1.9252 -1.8003 -1.0385
F 2.5470 -2.4252 -2.0418
F 1.9696 -2.6065 0.0272
F 2.6397 -0.7092 -0.7425
H -0.4427 3.0708 0.8436
H -1.1711 2.8008 2.4491
H 0.3090 1.9079 1.9892
H -0.6676 1.0637 -1.2090
H -0.3604 -1.3811 0.6282
H 0.5490 -0.8002 -2.2863
H 0.0202 -2.3837 -1.7025

Vibrational wavenumbers, cm⁻¹: 26, 51, 70, 99, 168, 209, 242, 253, 316, 323, 370, 390, 469, 507, 528, 543, 582, 657, 760, 778, 829, 877, 940, 976, 987, 1005, 1079, 1141, 1176, 1192, 1252, 1288, 1317, 1327, 1354, 1382, 1399, 1461, 1462, 1477, 1699, 3061, 3074, 3135, 3166, 3177, 3182, 3190
Zero-point energy: 78.5 kcal/mol
Entropy at 298.15 K (vibrations below 60 cm^-1 counted as 60): 448.1 J/(mol K)
Rotational constants (GHz): 2.378, 0.386, 0.383

O=C(/C=C(/O)CCO)CB(O)O, C6H11BO5:

23
O=C(/C=C(/O)CCO)CB(O)O C6H11BO5
O 0.8532 -1.0325 -0.6743
C 0.8217 0.1992 -0.7434
C -0.0869 1.0376 0.0269
C -0.9864 0.6126 0.9430
O -1.7385 1.5460 1.5509
C -1.2432 -0.8121 1.3375
C -1.4510 -0.9891 2.8333
O -2.6161 -0.2972 3.3066
C 1.7828 0.9177 -1.6598
B 2.0802 0.1585 -3.0209
O 2.5200 0.8983 -4.0780
O 1.9378 -1.1820 -3.1432
H -0.0387 2.1038 -0.1435
H -2.2771 1.1175 2.2380
H -0.4171 -1.4267 0.9910
H -2.1371 -1.1577 0.8079
H -0.6182 -0.5655 3.3906
H -1.5196 -2.0485 3.0785
H -3.3924 -0.7974 3.0454
H 1.4847 1.9508 -1.8271
H 2.7370 0.9610 -1.1204
H 2.7026 0.3396 -4.8369
H 1.6024 -1.5340 -2.3024

Vibrational wavenumbers, cm⁻¹: 22, 38, 48, 81, 122, 174, 194, 238, 241, 295, 343, 353, 395, 425, 436, 478, 512, 581, 623, 661, 752, 777, 788, 808, 833, 862, 888, 895, 967, 986, 1029, 1036, 1081, 1098, 1131, 1151, 1171, 1241, 1275, 1314, 1353, 1372, 1391, 1394, 1412, 1436, 1458, 1476, 1484, 1518, 1644, 1718, 3019, 3024, 3064, 3114, 3124, 3137, 3197, 3587, 3634, 3837, 3852
Zero-point energy: 115.2 kcal/mol
Entropy at 298.15 K (vibrations below 60 cm^-1 counted as 60): 472.1 J/(mol K)
Rotational constants (GHz): 2.745, 0.338, 0.310

O=C(/C=C(\O)CCO)CB(O)O, C6H11BO5:

23
O=C(/C=C(\O)CCO)CB(O)O C6H11BO5
O 0.3707 -1.9182 -0.3705
C 0.7144 -0.7848 -0.7753
C 0.7156 0.3498 0.1056
C 0.3273 0.2262 1.4063
O -0.0552 -0.9283 1.9286
C 0.2924 1.3605 2.3764
C -1.1037 1.5917 2.9231
O -1.9121 2.0245 1.8401
C 1.1251 -0.6154 -2.2067
B 0.1729 -1.3608 -3.2368
O 0.1031 -0.8690 -4.5041
O -0.5268 -2.4696 -2.8987
H 1.0040 1.3182 -0.2680
H 0.0090 -1.5929 1.1929
H 0.6506 2.2676 1.8937
H 0.9585 1.1206 3.2075
H -1.0618 2.3523 3.7063
H -1.4861 0.6648 3.3536
H -2.8283 2.0190 2.1190
H 1.2633 0.4322 -2.4639
H 2.1036 -1.0993 -2.3070
H -0.4649 -1.4110 -5.0564
H -0.3719 -2.6781 -1.9657

Vibrational wavenumbers, cm⁻¹: 23, 38, 67, 84, 107, 159, 176, 222, 238, 278, 301, 380, 395, 433, 438, 481, 531, 604, 639, 683, 752, 774, 791, 821, 883, 898, 902, 953, 972, 1004, 1035, 1071, 1103, 1115, 1126, 1162, 1190, 1211, 1265, 1304, 1306, 1377, 1385, 1395, 1440, 1451, 1461, 1469, 1488, 1529, 1626, 1684, 3025, 3026, 3058, 3077, 3122, 3125, 3183, 3234, 3688, 3851, 3863
Zero-point energy: 115.0 kcal/mol
Entropy at 298.15 K (vibrations below 60 cm^-1 counted as 60): 474.0 J/(mol K)
Rotational constants (GHz): 1.908, 0.379, 0.360

CC/C=C(\OC(F)(F)F)C1CC1, C8H11F3O:

23
CC/C=C(\OC(F)(F)F)C1CC1 C8H11F3O
C 0.1751 1.7539 -2.5118
C -0.8721 1.5888 -1.4124
C -0.8335 0.2147 -0.8254
C -0.5857 -0.0914 0.4457
O -0.4931 0.9780 1.3624
C 0.6649 1.1508 2.0185
F 0.8434 0.2764 3.0114
F 0.6518 2.3632 2.5508
F 1.7277 1.0547 1.2160
C -0.4833 -1.4353 1.0444
C 0.8549 -2.1338 1.1033
C -0.2205 -2.6399 0.1896
H 0.1203 2.7469 -2.9547
H 1.1782 1.6132 -2.1113
H 0.0252 1.0224 -3.3060
H -0.7194 2.3298 -0.6307
H -1.8648 1.7663 -1.8324
H -1.0067 -0.6171 -1.4964
H -1.1218 -1.5830 1.9052
H 1.0841 -2.6939 1.9963
H 1.6898 -1.6223 0.6492
H -0.0815 -2.4919 -0.8698
H -0.7329 -3.5504 0.4579

Vibrational wavenumbers, cm⁻¹: 18, 45, 69, 88, 103, 142, 189, 240, 264, 282, 362, 412, 429, 495, 532, 582, 612, 634, 730, 760, 792, 830, 842, 870, 898, 917, 957, 979, 1052, 1060, 1085, 1090, 1100, 1134, 1168, 1195, 1201, 1211, 1229, 1259, 1285, 1298, 1325, 1376, 1414, 1424, 1473, 1497, 1507, 1514, 1516, 1749, 3039, 3041, 3103, 3122, 3124, 3153, 3158, 3165, 3180, 3241, 3253
Zero-point energy: 114.1 kcal/mol
Entropy at 298.15 K (vibrations below 60 cm^-1 counted as 60): 462.7 J/(mol K)
Rotational constants (GHz): 0.993, 0.856, 0.545

CC(=O)N[C@@H]1CCC[C@@H]2CC[C@H]21, C10H17NO:

29
CC(=O)N[C@@H]1CCC[C@@H]2CC[C@H]21 C10H17NO
C -1.8825 -3.4645 -1.4481
C -1.8158 -2.2256 -0.5882
O -2.7477 -1.8793 0.1187
N -0.6569 -1.5210 -0.6560
C -0.4765 -0.2710 0.0578
C -1.1153 0.9126 -0.6945
C -0.8759 2.2800 -0.0340
C 0.6073 2.5941 0.2305
C 1.1393 1.4051 0.9921
C 2.5816 0.9580 1.3114
C 2.0632 -0.5031 1.1464
C 0.9735 0.0930 0.2304
H -0.9138 -3.7636 -1.8433
H -2.3003 -4.2735 -0.8553
H -2.5605 -3.2732 -2.2779
H 0.0541 -1.8165 -1.3004
H -0.9601 -0.3877 1.0293
H -0.6939 0.9210 -1.7051
H -2.1858 0.7309 -0.7914
H -1.3243 3.0548 -0.6569
H -1.4060 2.3050 0.9222
H 0.7002 3.5307 0.7825
H 1.1470 2.7096 -0.7137
H 0.5679 1.3088 1.9230
H 3.0126 1.2480 2.2666
H 3.2693 1.2151 0.5051
H 2.7391 -1.2474 0.7319
H 1.6406 -0.8710 2.0811
H 1.4193 0.2309 -0.7641

Vibrational wavenumbers, cm⁻¹: 41, 54, 75, 93, 182, 201, 237, 270, 317, 331, 389, 415, 442, 454, 505, 540, 599, 630, 673, 790, 798, 861, 879, 891, 918, 947, 973, 981, 997, 1004, 1034, 1059, 1065, 1093, 1128, 1154, 1162, 1171, 1191, 1217, 1232, 1238, 1258, 1262, 1270, 1288, 1310, 1336, 1341, 1353, 1373, 1385, 1404, 1417, 1435, 1479, 1489, 1490, 1492, 1495, 1503, 1511, 1546, 1741, 2980, 3003, 3015, 3026, 3029, 3055, 3060, 3064, 3068, 3078, 3084, 3094, 3120, 3131, 3135, 3152, 3647
Zero-point energy: 163.2 kcal/mol
Entropy at 298.15 K (vibrations below 60 cm^-1 counted as 60): 450.6 J/(mol K)
Rotational constants (GHz): 1.672, 0.569, 0.464